**Bonds broken and formed (computed, isolated molecules, 298.15 K, bond dissociation enthalpies in kJ/mol, machine-learned potential, ±2 kJ/mol)**

O=C(CF)CCO + S → O=C(CF)CC(O)S + [H][H]
Broken: C-H in O=C(CF)CCO 398.6, S-H in S 380.5
Formed: C-S in O=C(CF)CC(O)S 295.9, H-H in [H][H] 435.4
ΔH = 779.1 - 731.3 = 47.8 kJ/mol

C=C(C)C1CC(=O)N1 + Cl → O=C1CC(Cl)N1 + C=CC
Broken: C-C in C=C(C)C1CC(=O)N1 411.6, Cl-H in Cl 431.1
Formed: C-Cl in O=C1CC(Cl)N1 351.6, C-H in C=CC 450.4
ΔH = 842.7 - 802.0 = 40.7 kJ/mol

C=CCOCC=CC + O → CO + C=CCOCC=C
Broken: C-C in C=CCOCC=CC 426.2, O-H in O 496.4
Formed: C-O in CO 384.1, C-H in C=CCOCC=C 465.5
ΔH = 922.6 - 849.6 = 73.0 kJ/mol

C=CNC(C=C)N(C)C + O → C=CNO + C=CCN(C)C
Broken: N-C in C=CNC(C=C)N(C)C 221.6, O-H in O 496.4
Formed: N-O in C=CNO 204.1, C-H in C=CCN(C)C 331.3
ΔH = 718.0 - 535.4 = 182.6 kJ/mol

O=C(O)C(Cl)Cl + [H][H] → O=C(O)CCl + Cl
Broken: C-Cl in O=C(O)C(Cl)Cl 289.8, H-H in [H][H] 435.4
Formed: C-H in O=C(O)CCl 382.6, Cl-H in Cl 431.1
ΔH = 725.2 - 813.7 = -88.5 kJ/mol

CC(=O)c1nn[nH]n1 + O → O=C(O)c1nn[nH]n1 + C
Broken: C-C in CC(=O)c1nn[nH]n1 370.8, O-H in O 496.4
Formed: C-O in O=C(O)c1nn[nH]n1 457.3, C-H in C 438.0
ΔH = 867.2 - 895.3 = -28.1 kJ/mol